# Reaction energies (computed, gas phase, 298.15 K, ±3 kJ/mol)

reaction	type	heat of reaction (kJ/mol)
CC(C)(CBr)C1CC1 + chlorine, ClCl → CC(C)(CBr)C1(Cl)CC1 + hydrogen chloride, Cl	chlorination of a saturated carbon	-123
CC(C)(CBr)Cc1ccccc1 + nitric acid, O[N+](=O)[O-] → CC(C)(CBr)Cc1ccccc1[N+](=O)[O-] + water, O	nitration of the aromatic ring with nitric acid	-117